## Electron affinities of radicals (calculated, gas phase, 298.15 K, from a machine-learned potential, ±0.5 kcal/mol)

radical,anion,electron affinity (kcal/mol)
[NH]C1CN(C(=O)O)CCO1,[NH-]C1CN(C(=O)O)CCO1,39.2
[CH2]S(=O)(=O)CSSCCO,[CH2-]S(=O)(=O)CSSCCO,65.1
CS(=O)(=O)[CH]SSCCO,CS(=O)(=O)[CH-]SSCCO,67.4
CS(=O)(=O)CSSCC[O],CS(=O)(=O)CSSCC[O-],73.7
NC1CN(C([O])=O)CCO1,NC1CN(C(=O)[O-])CCO1,80.7